Calculated reaction enthalpies from bond strengths (isolated molecules, 298.15 K, bond dissociation enthalpies in kJ/mol, ±1.8 kJ/mol)

NCC=NCN + C (methane) → CC=NCN + CN (methylamine)
Broken: C-C in NCC=NCN 344, C-H in C (methane) 438
Formed: C-C in CC=NCN 380, C-H in CN (methylamine) 388
ΔH = 782 - 768 = 14 kJ/mol